Computed conformers (isolated molecules, atoms numbered as in the SMILES, hydrogens last, from a machine-learned potential, ±0.1 kcal/mol)

CCCC(=O)N(C[C@H]1C[C@@H]2OCN[C@H]12)c1nc(C(F)(F)F)ns1

| conformer | shape | energy above the lowest (kcal/mol) |
| --- | --- | --- |
| 1 | C1-C2-C3-C4 179°; C2-C3-C4-O5 -8°; C3-C4-N6-C7 -4°; C4-N6-C7-C8 -85°; N6-C7-C8-C9 -174° | 0.00 |
| 2 | C1-C2-C3-C4 -69°; C2-C3-C4-O5 -19°; C3-C4-N6-C7 -4°; C4-N6-C7-C8 -85°; N6-C7-C8-C9 -176° | 3.40 |
| 3 | C1-C2-C3-C4 -69°; C2-C3-C4-O5 -23°; C3-C4-N6-C7 -4°; C4-N6-C7-C8 -83°; N6-C7-C8-C9 -168° | 3.47 |
| 4 | C1-C2-C3-C4 180°; C2-C3-C4-O5 4°; C3-C4-N6-C7 4°; C4-N6-C7-C8 108°; N6-C7-C8-C9 -166° | 3.59 |
| 5 | C1-C2-C3-C4 73°; C2-C3-C4-O5 5°; C3-C4-N6-C7 -5°; C4-N6-C7-C8 -108°; N6-C7-C8-C9 63° | 4.12 |

CCCC(=O)N(c1nn(CC(=O)CCl)nc1S(N)(=O)=O)C(F)(F)F

| conformer | shape | energy above the lowest (kcal/mol) |
| --- | --- | --- |
| 1 | C1-C2-C3-C4 69°; C2-C3-C4-O5 23°; C3-C4-N6-C7 -174°; C4-N6-C7-N8 -118°; N8-N9-C10-C11 89°; hydrogen bond N18-H···O5 2.07 Å | 0.00 |
| 2 | C1-C2-C3-C4 -71°; C2-C3-C4-O5 -14°; C3-C4-N6-C7 13°; C4-N6-C7-N8 -103°; N8-N9-C10-C11 -50° | 1.28 |
| 3 | C1-C2-C3-C4 -71°; C2-C3-C4-O5 -12°; C3-C4-N6-C7 11°; C4-N6-C7-N8 -99°; N8-N9-C10-C11 -131° | 2.03 |
| 4 | C1-C2-C3-C4 -71°; C2-C3-C4-O5 -12°; C3-C4-N6-C7 10°; C4-N6-C7-N8 83°; N8-N9-C10-C11 -85° | 2.07 |
| 5 | C1-C2-C3-C4 -53°; C2-C3-C4-O5 108°; C3-C4-N6-C7 -20°; C4-N6-C7-N8 -64°; N8-N9-C10-C11 -50° | 2.32 |

CCCC(=O)N[C@]1(C(C)C)C[C@H]2Nc3c(C)nnnc3[C@H]21

| conformer | shape | energy above the lowest (kcal/mol) |
| --- | --- | --- |
| 1 | C1-C2-C3-C4 -56°; C2-C3-C4-O5 119°; C3-C4-N6-C7 174°; C4-N6-C7-C8 -179°; N6-C7-C8-C9 -67° | 0.00 |
| 2 | C1-C2-C3-C4 66°; C2-C3-C4-O5 49°; C3-C4-N6-C7 -176°; C4-N6-C7-C8 86°; N6-C7-C8-C9 56° | 1.92 |
| 3 | C1-C2-C3-C4 172°; C2-C3-C4-O5 -142°; C3-C4-N6-C7 -175°; C4-N6-C7-C8 85°; N6-C7-C8-C9 57° | 2.15 |
| 4 | C1-C2-C3-C4 -179°; C2-C3-C4-O5 13°; C3-C4-N6-C7 178°; C4-N6-C7-C8 -87°; N6-C7-C8-C9 -62° | 2.47 |
| 5 | C1-C2-C3-C4 180°; C2-C3-C4-O5 3°; C3-C4-N6-C7 -175°; C4-N6-C7-C8 85°; N6-C7-C8-C9 -69° | 2.68 |

CCCC(=O)N[C@]1(C(C)C)C[C@@H]2Nc3c(C)nnnc3[C@@H]21

| conformer | shape | energy above the lowest (kcal/mol) |
| --- | --- | --- |
| 1 | C1-C2-C3-C4 -66°; C2-C3-C4-O5 -45°; C3-C4-N6-C7 170°; C4-N6-C7-C8 94°; N6-C7-C8-C9 -66° | 0.00 |
| 2 | C1-C2-C3-C4 177°; C2-C3-C4-O5 -58°; C3-C4-N6-C7 180°; C4-N6-C7-C8 75°; N6-C7-C8-C9 56° | 0.37 |
| 3 | C1-C2-C3-C4 64°; C2-C3-C4-O5 71°; C3-C4-N6-C7 170°; C4-N6-C7-C8 83°; N6-C7-C8-C9 -180°; hydrogen bond N6-H···N19 2.30 Å | 0.48 |
| 4 | C1-C2-C3-C4 60°; C2-C3-C4-O5 -114°; C3-C4-N6-C7 -180°; C4-N6-C7-C8 75°; N6-C7-C8-C9 56° | 1.89 |
| 5 | C1-C2-C3-C4 175°; C2-C3-C4-O5 -135°; C3-C4-N6-C7 178°; C4-N6-C7-C8 75°; N6-C7-C8-C9 180° | 2.33 |

CCCC(=O)N[C@]1(CCC2CCC2)C[C@H](NC(C)=O)[C@H](CO)[C@H]1Cl

| conformer | shape | energy above the lowest (kcal/mol) |
| --- | --- | --- |
| 1 | C1-C2-C3-C4 66°; C2-C3-C4-O5 60°; C3-C4-N6-C7 174°; C4-N6-C7-C8 178°; N6-C7-C8-C9 -63°; hydrogen bond N16-H···O5 1.93 Å | 0.00 |
| 2 | C1-C2-C3-C4 180°; C2-C3-C4-O5 -7°; C3-C4-N6-C7 164°; C4-N6-C7-C8 -61°; N6-C7-C8-C9 -59°; hydrogen bond O22-H···O19 1.91 Å | 2.06 |
| 3 | C1-C2-C3-C4 64°; C2-C3-C4-O5 41°; C3-C4-N6-C7 174°; C4-N6-C7-C8 -60°; N6-C7-C8-C9 -55°; hydrogen bond N16-H···O22 2.06 Å | 4.05 |
| 4 | C1-C2-C3-C4 65°; C2-C3-C4-O5 41°; C3-C4-N6-C7 174°; C4-N6-C7-C8 -60°; N6-C7-C8-C9 -54°; hydrogen bond N16-H···O22 2.05 Å | 4.53 |
| 5 | C1-C2-C3-C4 177°; C2-C3-C4-O5 -20°; C3-C4-N6-C7 166°; C4-N6-C7-C8 -55°; N6-C7-C8-C9 -53°; hydrogen bond N16-H···O22 2.06 Å | 4.54 |

CCCC(=O)N[C@]1(CCC2CCC2)C[C@H](NC(C)=O)[C@H](CO)[C@@H]1Cl

| conformer | shape | energy above the lowest (kcal/mol) |
| --- | --- | --- |
| 1 | C1-C2-C3-C4 -177°; C2-C3-C4-O5 69°; C3-C4-N6-C7 174°; C4-N6-C7-C8 162°; N6-C7-C8-C9 68°; hydrogen bond N16-H···O5 1.87 Å; hydrogen bond O22-H···O19 1.86 Å | 0.00 |
| 2 | C1-C2-C3-C4 -66°; C2-C3-C4-O5 89°; C3-C4-N6-C7 172°; C4-N6-C7-C8 160°; N6-C7-C8-C9 44°; hydrogen bond N16-H···O5 1.91 Å | 4.63 |
| 3 | C1-C2-C3-C4 -178°; C2-C3-C4-O5 12°; C3-C4-N6-C7 -168°; C4-N6-C7-C8 -66°; N6-C7-C8-C9 -42° | 5.35 |
| 4 | C1-C2-C3-C4 -179°; C2-C3-C4-O5 25°; C3-C4-N6-C7 176°; C4-N6-C7-C8 161°; N6-C7-C8-C9 44°; hydrogen bond N16-H···O5 1.88 Å | 5.41 |
| 5 | C1-C2-C3-C4 -177°; C2-C3-C4-O5 24°; C3-C4-N6-C7 -171°; C4-N6-C7-C8 -69°; N6-C7-C8-C9 -76° | 5.93 |